Isomers (calculated, gas phase, 298.15 K)

C7H8FNO2S2 (±2 kJ/mol)

| isomer | enthalpy above the lowest of these (kJ/mol) |
| --- | --- |
| O=S(=O)(NCS)c1cccc(F)c1 | 17.8 |
| CSc1ccc(F)c(S(N)(=O)=O)c1 | 0.6 |
| O=S(=O)(NCF)c1cccc(S)c1 | 0.0 |

C11H18O2S2 (±1 kJ/mol)

| isomer | enthalpy above the lowest of these (kJ/mol) |
| --- | --- |
| CSC(C)(C)[C@@H]1CO[C@H]2SCC[C@@]21C=O | 55.4 |
| CSC(C)(C)[C@@H]1CO[C@@H]2SCC[C@]21C=O | 51.2 |
| CSC(C)(C)[C@@H]1CO[C@H]2SCC[C@]21C=O | 2.8 |
| CSC(C)(C)[C@@H]1CO[C@@H]2SCC[C@@]21C=O | 0.0 |